Enthalpies of isomers of C3H8ClN (computed, gas phase, 298.15 K, ±1 kJ/mol)

isomer: relative enthalpy (kJ/mol)
C[C@H](N)CCl: 16.3
CN(C)CCl: 55.3
NCCCCl: 30.8
CCNCCl: 34.1
C[C@H](Cl)CN: 16.4
CC[C@H](N)Cl: 0.0